**Computed electron affinities of radicals (isolated molecules, 298.15 K, machine-learned potential, ±2 kJ/mol)**

radical,anion,electron affinity (kJ/mol)
[N-]=[N+]=CC(=O)[CH]c1ccccc1,[N-]=[N+]=CC(=O)[CH-]c1ccccc1,215.8
[O]C(=O)c1cccc(C2CC2)c1,O=C([O-])c1cccc(C2CC2)c1,346.4
CC#CCN(C)C(=O)[CH]c1ccc(C#N)cc1,CC#CCN(C)C(=O)[CH-]c1ccc(C#N)cc1,241.1